# Electron affinities of radicals (computed, isolated molecules, 298.15 K, machine-learned potential, ±0.5 kcal/mol)

radical            anion               electron affinity (kcal/mol)
[NH]C(=O)CSCCO     [NH-]C(=O)CSCCO     81.6
NC(=O)[CH]SCCO     NC(=O)[CH-]SCCO     52.0
O=C1OC(Br)C[C]1CO  O=C1OC(Br)C[C-]1CO  58.3
[O]CC1CC(Br)OC1=O  O=C1OC(Br)CC1C[O-]  63.5